Calculated bond lengths and angles (gas phase, atoms numbered as in the SMILES, hydrogens last)

**C[C@@H]1S[C@@](N)(S(N)(=O)=O)[C@@H]2CCNC[C@@H]2[C@H]1[Si](C)(C)C**

bond,length (Å)
C1-C2,1.524
C2-S3,1.821
S3-C4,1.814
C4-N5,1.450
C4-S6,1.825
S6-N7,1.631
S6=O8,1.432
S6=O9,1.430
C4-C10,1.558
C10-C11,1.541
C11-C12,1.537
C12-N13,1.462
N13-C14,1.466
C14-C15,1.536
C15-C16,1.546
C16-Si17,1.900
Si17-C18,1.870
Si17-C19,1.872
Si17-C20,1.871
C16-C2,1.537
C15-C10,1.538
C1-H21,1.087
C1-H22,1.089
C1-H23,1.091
C2-H24,1.092
N5-H25,1.019
N5-H26,1.015
N7-H27,1.013
N7-H28,1.013
C10-H29,1.090
C11-H30,1.091
C11-H31,1.088
C12-H32,1.089
C12-H33,1.099
N13-H34,1.010
C14-H35,1.099
C14-H36,1.089
C15-H37,1.096
C16-H38,1.098
C18-H39,1.091
C18-H40,1.092
C18-H41,1.092
C19-H42,1.091
C19-H43,1.091
C19-H44,1.091
C20-H45,1.091
C20-H46,1.091
C20-H47,1.092

angle,value (degrees)
C1-C2-S3,105.1
C1-C2-C16,112.3
S3-C2-C16,112.8
C2-S3-C4,101.2
S3-C4-N5,105.0
S3-C4-S6,108.5
S3-C4-C10,112.5
N5-C4-S6,104.6
N5-C4-C10,119.1
S6-C4-C10,106.6
C4-S6-N7,106.7
C4-S6-O8,106.1
C4-S6-O9,108.4
N7-S6-O8,107.1

**C[C@@H]1S[C@](N)(S(N)(=O)=O)[C@@H]2CCNC[C@@H]2[C@@H]1[Si](C)(C)C**

bond,length (Å)
C1-C2,1.523
C2-S3,1.827
S3-C4,1.821
C4-N5,1.450
C4-S6,1.842
S6-N7,1.650
S6=O8,1.432
S6=O9,1.436
C4-C10,1.553
C10-C11,1.543
C11-C12,1.523
C12-N13,1.461
N13-C14,1.463
C14-C15,1.526
C15-C16,1.535
C16-Si17,1.903
Si17-C18,1.869
Si17-C19,1.875
Si17-C20,1.872
C16-C2,1.529
C15-C10,1.543
C1-H21,1.089
C1-H22,1.084
C1-H23,1.091
C2-H24,1.094
N5-H25,1.014
N5-H26,1.014
N7-H27,1.011
N7-H28,1.009
C10-H29,1.093
C11-H30,1.092
C11-H31,1.090
C12-H32,1.094
C12-H33,1.090
N13-H34,1.012
C14-H35,1.089
C14-H36,1.092
C15-H37,1.096
C16-H38,1.102
C18-H39,1.091
C18-H40,1.091
C18-H41,1.091
C19-H42,1.090
C19-H43,1.089
C19-H44,1.093
C20-H45,1.092
C20-H46,1.091
C20-H47,1.091

angle,value (degrees)
C1-C2-S3,113.6
C1-C2-C16,117.1
S3-C2-C16,111.1
C2-S3-C4,106.6
S3-C4-N5,104.8
S3-C4-S6,107.5
S3-C4-C10,113.5
N5-C4-S6,106.6
N5-C4-C10,107.3
S6-C4-C10,116.2
C4-S6-N7,100.5
C4-S6-O8,111.0
C4-S6-O9,108.7
N7-S6-O8,110.4

**C[C@@H]1S[C@@H](N)N[C@@]1(N[C@@H](CN)C1(O)CCC1)S(N)(=O)=O**

bond,length (Å)
C1-C2,1.518
C2-S3,1.813
S3-C4,1.836
C4-N5,1.437
C4-N6,1.450
N6-C7,1.465
C7-N8,1.437
N8-C9,1.468
C9-C10,1.536
C10-N11,1.468
C9-C12,1.533
C12-O13,1.408
C12-C14,1.553
C14-C15,1.544
C15-C16,1.544
C7-S17,1.828
S17-N18,1.638
S17=O19,1.434
S17=O20,1.433
C7-C2,1.547
C16-C12,1.537
C1-H21,1.087
C1-H22,1.089
C1-H23,1.086
C2-H24,1.090
C4-H25,1.090
N5-H26,1.011
N5-H27,1.013
N6-H28,1.014
N8-H29,1.015
C9-H30,1.089
C10-H31,1.090
C10-H32,1.090
N11-H33,1.011
N11-H34,1.013
O13-H35,0.973
C14-H36,1.089
C14-H37,1.088
C15-H38,1.086
C15-H39,1.089
C16-H40,1.089
C16-H41,1.088
N18-H42,1.011
N18-H43,1.011

angle,value (degrees)
C1-C2-S3,112.4
C1-C2-C7,118.0
S3-C2-C7,104.8
C2-S3-C4,89.4
S3-C4-N5,118.4
S3-C4-N6,103.1
N5-C4-N6,111.2
C4-N6-C7,115.5
N6-C7-N8,115.7
N6-C7-S17,105.4
N6-C7-C2,107.8
N8-C7-S17,103.5
N8-C7-C2,115.5
S17-C7-C2,108.3

**C[C@@H]1S[C@@H](N)N[C@]1(N[C@@H](CN)C1(O)CCC1)S(N)(=O)=O**

bond,length (Å)
C1-C2,1.522
C2-S3,1.818
S3-C4,1.843
C4-N5,1.430
C4-N6,1.453
N6-C7,1.435
C7-N8,1.442
N8-C9,1.471
C9-C10,1.536
C10-N11,1.464
C9-C12,1.526
C12-O13,1.424
C12-C14,1.549
C14-C15,1.546
C15-C16,1.547
C7-S17,1.859
S17-N18,1.643
S17=O19,1.438
S17=O20,1.430
C7-C2,1.563
C16-C12,1.546
C1-H21,1.089
C1-H22,1.089
C1-H23,1.087
C2-H24,1.090
C4-H25,1.088
N5-H26,1.012
N5-H27,1.011
N6-H28,1.021
N8-H29,1.011
C9-H30,1.092
C10-H31,1.089
C10-H32,1.095
N11-H33,1.012
N11-H34,1.011
O13-H35,0.967
C14-H36,1.088
C14-H37,1.087
C15-H38,1.086
C15-H39,1.087
C16-H40,1.088
C16-H41,1.088
N18-H42,1.010
N18-H43,1.016

angle,value (degrees)
C1-C2-S3,111.6
C1-C2-C7,119.8
S3-C2-C7,106.3
C2-S3-C4,93.1
S3-C4-N5,109.6
S3-C4-N6,107.1
N5-C4-N6,114.6
C4-N6-C7,111.4
N6-C7-N8,111.0
N6-C7-S17,105.0
N6-C7-C2,109.2
N8-C7-S17,109.7
N8-C7-C2,109.4
S17-C7-C2,112.6

**C[C@@H]1S[C@@H](NC(=O)Nc2[nH]ccc2CCO)[C@]2(F)SC[C@@]12C**

bond,length (Å)
C1-C2,1.516
C2-S3,1.863
S3-C4,1.889
C4-N5,1.422
N5-C6,1.380
C6=O7,1.223
C6-N8,1.364
N8-C9,1.399
C9:N10,1.361
N10:C11,1.372
C11:C12,1.372
C12:C13,1.427
C13-C14,1.496
C14-C15,1.523
C15-O16,1.428
C4-C17,1.502
C17-F18,1.410
C17-S19,1.819
S19-C20,1.862
C20-C21,1.552
C21-C22,1.530
C21-C2,1.531
C13:C9,1.378
C21-C17,1.519
C1-H23,1.089
C1-H24,1.087
C1-H25,1.092
C2-H26,1.088
C4-H27,1.085
N5-H28,1.008
N8-H29,1.010
N10-H30,1.007
C11-H31,1.074
C12-H32,1.077
C14-H33,1.092
C14-H34,1.093
C15-H35,1.092
C15-H36,1.088
O16-H37,0.961
C20-H38,1.086
C20-H39,1.086
C22-H40,1.087
C22-H41,1.090
C22-H42,1.088

angle,value (degrees)
C1-C2-S3,110.8
C1-C2-C21,117.5
S3-C2-C21,100.7
C2-S3-C4,96.4
S3-C4-N5,114.2
S3-C4-C17,99.2
N5-C4-C17,113.3
C4-N5-C6,118.5
N5-C6-O7,122.4
N5-C6-N8,113.5
O7-C6-N8,124.1
C6-N8-C9,124.1
N8-C9-N10,123.0
N8-C9-C13,127.5

**C[C@@H]1S[C@@H](NC(=O)Nc2[nH]ccc2CCO)[C@]2(F)SC[C@]12C**

bond,length (Å)
C1-C2,1.517
C2-S3,1.819
S3-C4,1.818
C4-N5,1.444
N5-C6,1.377
C6=O7,1.222
C6-N8,1.366
N8-C9,1.398
C9:N10,1.361
N10:C11,1.373
C11:C12,1.371
C12:C13,1.427
C13-C14,1.496
C14-C15,1.523
C15-O16,1.428
C4-C17,1.538
C17-F18,1.386
C17-S19,1.805
S19-C20,1.828
C20-C21,1.547
C21-C22,1.516
C21-C2,1.529
C13:C9,1.379
C21-C17,1.555
C1-H23,1.089
C1-H24,1.089
C1-H25,1.090
C2-H26,1.093
C4-H27,1.089
N5-H28,1.007
N8-H29,1.008
N10-H30,1.007
C11-H31,1.074
C12-H32,1.077
C14-H33,1.094
C14-H34,1.092
C15-H35,1.088
C15-H36,1.092
O16-H37,0.961
C20-H38,1.087
C20-H39,1.086
C22-H40,1.089
C22-H41,1.089
C22-H42,1.090

angle,value (degrees)
C1-C2-S3,111.5
C1-C2-C21,115.8
S3-C2-C21,105.0
C2-S3-C4,90.7
S3-C4-N5,112.4
S3-C4-C17,104.3
N5-C4-C17,110.0
C4-N5-C6,117.5
N5-C6-O7,122.2
N5-C6-N8,114.1
O7-C6-N8,123.8
C6-N8-C9,124.4
N8-C9-N10,122.8
N8-C9-C13,127.8